Reaction energies (calculated, isolated molecules, 298.15 K, ±0.5 to 1.1 kcal/mol)

reaction: type; reaction enthalpy (kcal/mol); ΔG (kcal/mol); log10 K
O=C1NC(CF)C1c1ccc(Cl)cc1 + chlorine, ClCl → O=C1NC(CF)C1c1ccc(Cl)cc1Cl + hydrogen chloride, Cl: chlorination of the aromatic ring; -30.1; -29.2; 21.4
O=C1NC(CF)C1c1ccc(Cl)cc1 + methane, C → CC1NC(=O)C1c1ccc(Cl)cc1 + fluoromethane, CF: exchange of groups with methane; 4.5; 3.2; -2.3
O=C1NC(CF)C1c1ccc(Cl)cc1 + chlorine, ClCl → O=C1NC(CF)C1c1ccc(Cl)c(Cl)c1 + hydrogen chloride, Cl: chlorination of the aromatic ring; -26.9; -26.1; 19.1
O=C1NC(CF)C1c1ccc(Cl)cc1 + nitric acid, O[N+](=O)[O-] → O=C1NC(CF)C1c1ccc(Cl)cc1[N+](=O)[O-] + water, O: nitration of the aromatic ring with nitric acid; -28.0; -25.8; 18.9
O=C1NC(CF)C1c1ccc(Cl)cc1 + chlorine, ClCl → O=C1NC(C(F)Cl)C1c1ccc(Cl)cc1 + hydrogen chloride, Cl: chlorination of a saturated carbon; -31.1; -30.2; 22.1
O=C1NC(CF)C1c1ccc(Cl)cc1 + chlorine, ClCl → O=C1NC(Cl)(CF)C1c1ccc(Cl)cc1 + hydrogen chloride, Cl: chlorination of a saturated carbon; -30.9; -29.8; 21.9
O=C1NC(CF)C1c1ccc(Cl)cc1 + nitric acid, O[N+](=O)[O-] → O=C1NC(CF)C1c1ccc(Cl)c([N+](=O)[O-])c1 + water, O: nitration of the aromatic ring with nitric acid; -22.7; -21.0; 15.4
CCCC=CN(C)C + chlorine, ClCl → CC(Cl)CC=CN(C)C + hydrogen chloride, Cl: chlorination of a saturated carbon; -32.6; -31.8; 23.3
CCCC=CN(C)C + hydrogen, [H][H] → CCCCCN(C)C: hydrogenation of the C=C bond; -23.9; -15.1; 11.0
CCCC=CN(C)C + chlorine, ClCl → CCC(Cl)C=CN(C)C + hydrogen chloride, Cl: chlorination of a saturated carbon; -32.5; -31.9; 23.4
CCCC=CN(C)C + 1,3-butadiene, C=CC=C → CCCC1CC=CCC1N(C)C: Diels-Alder reaction with 1,3-butadiene; -33.3; -17.8; 13.1
CCCC=CN(C)C + water, O → CCCCC(O)N(C)C: addition of water to the C=C bond; -9.6; 1.8; -1.3
CCCC=CN(C)C + hydrogen chloride, Cl → CCCC(Cl)CN(C)C: addition of hydrogen chloride to the C=C bond; -11.5; -0.5; 0.4
CCCC=CN(C)C + hydrogen chloride, Cl → CCCCC(Cl)N(C)C: addition of hydrogen chloride to the C=C bond; -16.8; -6.0; 4.4
CCCC=CN(C)C + hydrogen bromide, Br → CCCCC(Br)N(C)C: addition of hydrogen bromide to the C=C bond; -19.8; -9.1; 6.6
O=CC(NC(=O)c1ccccc1)c1ccccc1 + nitric acid, O[N+](=O)[O-] → O=CC(NC(=O)c1ccccc1)c1cccc([N+](=O)[O-])c1 + water, O: nitration of the aromatic ring with nitric acid; -30.1; -28.4; 20.8
O=CC(NC(=O)c1ccccc1)c1ccccc1 + chlorine, ClCl → O=CC(Cl)(NC(=O)c1ccccc1)c1ccccc1 + hydrogen chloride, Cl: chlorination of a saturated carbon; -27.1; -26.1; 19.1
O=CC(NC(=O)c1ccccc1)c1ccccc1 + chlorine, ClCl → O=CC(NC(=O)c1ccccc1)c1ccc(Cl)cc1 + hydrogen chloride, Cl: chlorination of the aromatic ring; -29.3; -28.7; 21.0
O=CC(NC(=O)c1ccccc1)c1ccccc1 + methylamine, CN → CN=CC(NC(=O)c1ccccc1)c1ccccc1 + water, O: imine formation with methylamine; -6.3; -4.9; 3.6
O=CC(NC(=O)c1ccccc1)c1ccccc1 + hydrogen, [H][H] → O=C(NC(CO)c1ccccc1)c1ccccc1: hydrogenation of the C=O bond; -18.2; -9.3; 6.8
O=CC(NC(=O)c1ccccc1)c1ccccc1 + hydroxylamine, NO → O=C(NC(C=NO)c1ccccc1)c1ccccc1 + water, O: oxime formation; -11.8; -10.6; 7.8
O=CC(NC(=O)c1ccccc1)c1ccccc1 + methane, C → toluene, Cc1ccccc1 + O=CNC(C=O)c1ccccc1: exchange of groups with methane; 9.0; 5.4; -4.0
O=CC(NC(=O)c1ccccc1)c1ccccc1 + hydrogen peroxide, OO → O=C(NC(C(=O)O)c1ccccc1)c1ccccc1 + water, O: oxidation of the C(=O)-H group with hydrogen peroxide; -86.1; -84.8; 62.2